A distorted molecule: computed positions (Å), relaxed positions (Å), forces (eV/Å, ±0.009) and work on the way back, half of force times distance (eV); atoms in the order of the SMILES, hydrogens last

CC(=O)C[N+](=O)[O-]

atom x y z x0 y0 z0 Fx Fy Fz work
C1 1.06 -0.73 -0.80 1.04 -0.73 -0.79 -3.46 -0.10 4.52 0.06
C2 -0.27 0.00 -0.84 -0.29 -0.07 -0.98 -1.59 -0.49 -9.04 0.67
O3 -0.87 0.07 -2.02 -0.87 0.00 -2.03 2.41 -0.28 4.92 -0.01
C4 -1.00 0.63 0.23 -0.99 0.56 0.23 6.20 -0.07 0.78 0.03
N5 -0.10 0.34 1.50 -0.18 0.45 1.47 0.47 19.86 -12.50 1.26
O6 0.43 1.50 1.70 0.63 1.34 1.70 1.29 -2.38 1.41 0.32
O7 -0.37 -0.48 2.09 -0.35 -0.55 2.16 -2.80 -15.87 12.40 0.96
H8 0.86 -1.51 0.03 0.96 -1.52 -0.04 0.79 0.60 -1.75 0.10
H9 1.31 -1.05 -1.74 1.37 -1.14 -1.74 0.59 -1.04 -2.07 0.06
H10 1.72 -0.06 -0.35 1.76 -0.01 -0.42 1.60 0.96 0.45 0.04
H11 -1.21 1.63 0.11 -1.14 1.62 0.04 0.30 2.40 -0.22 0.01
H12 -1.83 0.18 0.32 -1.93 0.05 0.41 -5.81 -3.60 1.12 0.57

Sum of the work: 4.07 eV. Energy above the relaxed shape: 3.76 eV